# Calculated conformers of C=C[C@@H]1CCCC[C@]1(S)C(C)(C)C (gas phase, atoms numbered as in the SMILES, hydrogens last, from a machine-learned potential, ±0.1 kcal/mol)

| conformer | shape | ΔE (kcal/mol) |
| --- | --- | --- |
| 1 | C1-C2-C3-C4 -105°; C7-C8-S9-H26 72°; C7-C8-C10-C11 -167°; C2 on C3 axial; S9 on C8 axial; C10 on C8 equatorial | 0.00 |
| 2 | C1-C2-C3-C4 -121°; C7-C8-S9-H26 167°; C7-C8-C10-C11 37°; C2 on C3 equatorial; S9 on C8 equatorial; C10 on C8 axial | 2.31 |
| 3 | C1-C2-C3-C4 3°; C7-C8-S9-H26 44°; C7-C8-C10-C11 -85°; C2 on C3 equatorial; S9 on C8 equatorial; C10 on C8 axial | 2.44 |
| 4 | C1-C2-C3-C4 4°; C7-C8-S9-H26 -56°; C7-C8-C10-C11 -84°; C2 on C3 equatorial; S9 on C8 equatorial; C10 on C8 axial | 3.92 |